# Computed tautomeric equilibria (gas phase, 298.15 K, from a machine-learned potential, ±0.013 eV)

tautomer A: tautomer B, ΔH (A to B) (eV), ΔG (A to B) (eV)
- BCNC(C)=O: BCN=C(C)O, 0.601, 0.620
- BCNC(C)=O: BCNC(=C)O, 1.046, 1.094
- C#CCBCC(C)=O: C#CCBC=C(C)O, 0.025, 0.067
- C#CCBCC(C)=O: C#CCBCC(=C)O, 0.604, 0.659
- CBCC(=O)O: CBC=C(O)O, 0.522, 0.571
- CBCC(C)=O: C=C(O)CBC, 0.516, 0.545
- CBCC(C)=O: CBC=C(C)O, 0.053, 0.091
- CBCC(N)=O: CBCC(=N)O, 0.514, 0.535
- CBOC(C)=O: C=C(O)OBC, 0.948, 0.970
- CC(=O)BCF: C=C(O)BCF, 0.101, 0.151
- CC(=O)BCc1ccc(F)cc1: C=C(O)BCc1ccc(F)cc1, 0.130, 0.175
- CC(=O)BCc1ccco1: C=C(O)BCc1ccco1, 0.110, 0.147
- CC(=O)CBC(F)F: CC(O)=CBC(F)F, -0.054, -0.022
- CC(=O)CBC(F)F: C=C(O)CBC(F)F, 0.519, 0.534